## Calculated electron affinities of radicals (isolated molecules, 298.15 K, ±0.02 eV)

{"radical": "CCOC1CCC[N]1", "anion": "CCOC1CCC[N-]1", "electron_affinity_ev": 1.206}
{"radical": "CCOC1CC[N]C1", "anion": "CCOC1CC[N-]C1", "electron_affinity_ev": 0.791}